# Reaction enthalpies from bond strengths, computed (gas phase, 298.15 K, bond dissociation enthalpies in kcal/mol, ±0.5 kcal/mol)

OCc1ccc(O)o1 + methane (C) → CC(O)c1ccc(O)o1 + hydrogen ([H][H])
Broken: C-H in OCc1ccc(O)o1 81.8, C-H in methane (C) 104.7
Formed: C-C in CC(O)c1ccc(O)o1 73.4, H-H in hydrogen ([H][H]) 104.1
ΔH = 186.5 - 177.5 = 9.0 kcal/mol

C=COC(=O)CC(N)=O + water (O) → C=COC(=O)CC(=O)O + ammonia (N)
Broken: C-N in C=COC(=O)CC(N)=O 101.8, O-H in water (O) 118.6
Formed: C-O in C=COC(=O)CC(=O)O 109.3, N-H in ammonia (N) 107.2
ΔH = 220.4 - 216.5 = 3.9 kcal/mol